Electron affinities of radicals, calculated (gas phase, 298.15 K, from a machine-learned potential, ±2 kJ/mol)

radical: anion; electron affinity (kJ/mol)
- [NH]CCCCCC(=O)O: [NH-]CCCCCC(=O)O; 80.1
- NCCCC[CH]C(=O)O: NCCCC[CH-]C(=O)O; 177.5
- CSCC(=O)SCCC[O]: CSCC(=O)SCCC[O-]; 210.7
- CS[CH]C(=O)SCCCO: CS[CH-]C(=O)SCCCO; 231.3
- C=CCNC(=O)[N]CC(C)C: C=CCNC(=O)[N-]CC(C)C; 241.2
- C=CC[N]C(=O)NCC(C)C: C=CC[N-]C(=O)NCC(C)C; 241.7
- [O]c1cc(N=Cc2cncnn2)[nH]c1C(=O)O: O=C(O)c1[nH]c(N=Cc2cncnn2)cc1[O-]; 312.7
- O=C(O)C1=C(O)C=C(N=Cc2cncnn2)[N]1: O=C(O)c1[n-]c(N=Cc2cncnn2)cc1O; 331.8
- NCCCCCC([O])=O: NCCCCCC(=O)[O-]; 349.5
- N#C[C](O)C=CC(=O)C#N: N#CC(=O)C=C[C-](O)C#N; 354.5
- N#CC(=O)C=CC([O])C#N: N#CC(=O)C=CC([O-])C#N; 367.2